Reaction enthalpies from bond strengths (calculated, isolated molecules, 298.15 K, bond dissociation enthalpies in kcal/mol, ±0.5 kcal/mol):

OCc1cnccc1O + C (methane) → CC(O)c1cnccc1O + [H][H] (hydrogen)
Broken: C-H in OCc1cnccc1O 84.8, C-H in C (methane) 104.7
Formed: C-C in CC(O)c1cnccc1O 77.1, H-H in [H][H] (hydrogen) 104.1
ΔH = 189.5 - 181.2 = 8.3 kcal/mol